Relaxed molecules, computed positions (Å). Atoms in the order of the SMILES, hydrogens last

## N#CC1COOC1

12
N#CC1COOC1
N 2.321 -0.754 1.518
C 1.283 -0.436 1.122
C -0.025 -0.040 0.609
C -0.575 -1.044 -0.426
O -1.163 -0.225 -1.420
O -0.150 0.806 -1.575
C 0.009 1.251 -0.239
H -0.705 0.076 1.450
H 0.229 -1.645 -0.850
H -1.366 -1.677 -0.034
H -0.814 1.909 0.040
H 0.958 1.777 -0.195

## CSN[C@H](C(=O)O)P(C)C

C4 [C@H]: H15, C5, P8 anticlockwise seen from N3

22
CSN[C@H](C(=O)O)P(C)C
C 3.135 -1.498 -0.404
S 2.097 -1.057 -1.808
N 1.069 0.146 -1.180
C 0.119 -0.264 -0.149
C -1.099 -0.924 -0.766
O -1.858 -1.612 -0.136
O -1.314 -0.618 -2.050
P -0.352 1.251 0.853
C -1.761 1.920 -0.113
C -1.259 0.443 2.220
H 2.552 -1.911 0.417
H 3.716 -0.643 -0.068
H 3.813 -2.268 -0.769
H 1.583 0.977 -0.910
H 0.539 -0.968 0.573
H -0.544 -0.098 -2.336
H -1.414 2.291 -1.076
H -2.551 1.185 -0.272
H -2.169 2.764 0.442
H -2.021 -0.241 1.853
H -0.560 -0.101 2.853
H -1.723 1.224 2.824

## C=C/C=C(/CC=C)C(=O)S

C3=C4 Z: C2 and C8 on the same side

20
C=C/C=C(/CC=C)C(=O)S
C -2.099 -1.998 2.072
C -1.071 -1.194 1.770
C -0.630 -1.026 0.398
C 0.380 -0.264 -0.070
C 0.715 -0.230 -1.534
C 0.364 1.067 -2.211
C -0.364 2.043 -1.669
C 1.199 0.570 0.854
O 0.803 1.058 1.884
S 2.901 0.781 0.323
H -2.634 -2.535 1.300
H -2.429 -2.130 3.091
H -0.555 -0.648 2.546
H -1.173 -1.613 -0.336
H 1.781 -0.426 -1.684
H 0.195 -1.050 -2.033
H 0.741 1.186 -3.220
H -0.578 2.945 -2.224
H -0.762 1.969 -0.666
H 3.211 1.497 1.410